**Conformers, calculated (gas phase, atoms numbered as in the SMILES, hydrogens last, ±0.004 eV)**

CC(=O)OCC(=O)CCCO:

| conformer | shape | relative energy (eV) |
| --- | --- | --- |
| 1 | C1-C2-O4-C5 -177°; C2-O4-C5-C6 68°; O4-C5-C6-O7 16°; C5-C6-C8-C9 -163°; C6-C8-C9-C10 -69°; hydrogen bond O11-H···O7 1.88 Å | 0.000 |
| 2 | C1-C2-O4-C5 174°; C2-O4-C5-C6 -70°; O4-C5-C6-O7 -11°; C5-C6-C8-C9 164°; C6-C8-C9-C10 -70° | 0.008 |
| 3 | C1-C2-O4-C5 180°; C2-O4-C5-C6 -95°; O4-C5-C6-O7 -150°; C5-C6-C8-C9 86°; C6-C8-C9-C10 -160°; hydrogen bond O11-H···O3 2.17 Å | 0.016 |
| 4 | C1-C2-O4-C5 -175°; C2-O4-C5-C6 70°; O4-C5-C6-O7 12°; C5-C6-C8-C9 -174°; C6-C8-C9-C10 177° | 0.031 |
| 5 | C1-C2-O4-C5 -174°; C2-O4-C5-C6 69°; O4-C5-C6-O7 12°; C5-C6-C8-C9 91°; C6-C8-C9-C10 -176° | 0.035 |

C#CC/N=C(\CC1CCC1)OC:

| conformer | shape | relative energy (eV) |
| --- | --- | --- |
| 1 | C2-C3-N4-C5 73°; N4-C5-C6-C7 -106°; C5-C6-C7-C8 -71°; N4-C5-O11-C12 1° | 0.000 |
| 2 | C2-C3-N4-C5 103°; N4-C5-C6-C7 -79°; C5-C6-C7-C8 -64°; N4-C5-O11-C12 2° | 0.003 |
| 3 | C2-C3-N4-C5 81°; N4-C5-C6-C7 90°; C5-C6-C7-C8 66°; N4-C5-O11-C12 -1° | 0.004 |
| 4 | C2-C3-N4-C5 81°; N4-C5-C6-C7 94°; C5-C6-C7-C8 -48°; N4-C5-O11-C12 -1° | 0.016 |
| 5 | C2-C3-N4-C5 75°; N4-C5-C6-C7 113°; C5-C6-C7-C8 -165°; N4-C5-O11-C12 0° | 0.028 |

CC(C)(C)/C=C/[C@@H]1C[C@@H]1C1CCC1:

| conformer | shape | relative energy (eV) |
| --- | --- | --- |
| 1 | C1-C2-C5-C6 -122°; C5-C6-C7-C8 -150°; C8-C9-C10-C11 102° | 0.000 |
| 2 | C1-C2-C5-C6 121°; C5-C6-C7-C8 -22°; C8-C9-C10-C11 98° | 0.020 |
| 3 | C1-C2-C5-C6 0°; C5-C6-C7-C8 -24°; C8-C9-C10-C11 97° | 0.066 |
| 4 | C1-C2-C5-C6 121°; C5-C6-C7-C8 146°; C8-C9-C10-C11 93° | 0.076 |
| 5 | C1-C2-C5-C6 119°; C5-C6-C7-C8 151°; C8-C9-C10-C11 -164° | 0.121 |

CC(C)(C)/C=C/[C@@H]1C[C@H]1C1CCC1:

| conformer | shape | relative energy (eV) |
| --- | --- | --- |
| 1 | C1-C2-C5-C6 -1°; C5-C6-C7-C8 -148°; C8-C9-C10-C11 159° | 0.000 |
| 2 | C1-C2-C5-C6 122°; C5-C6-C7-C8 -19°; C8-C9-C10-C11 160° | 0.044 |
| 3 | C1-C2-C5-C6 -119°; C5-C6-C7-C8 -17°; C8-C9-C10-C11 140° | 0.064 |
| 4 | C1-C2-C5-C6 -119°; C5-C6-C7-C8 29°; C8-C9-C10-C11 -70° | 0.088 |
| 5 | C1-C2-C5-C6 121°; C5-C6-C7-C8 27°; C8-C9-C10-C11 -98° | 0.103 |

CC(C)(C)/C=C\[C@@H]1C[C@@H]1C1CCC1:

| conformer | shape | relative energy (eV) |
| --- | --- | --- |
| 1 | C1-C2-C5-C6 -172°; C5-C6-C7-C8 -169°; C8-C9-C10-C11 -157° | 0.000 |
| 2 | C1-C2-C5-C6 121°; C5-C6-C7-C8 178°; C8-C9-C10-C11 97° | 0.025 |
| 3 | C1-C2-C5-C6 -5°; C5-C6-C7-C8 176°; C8-C9-C10-C11 95° | 0.025 |
| 4 | C1-C2-C5-C6 -174°; C5-C6-C7-C8 -165°; C8-C9-C10-C11 99° | 0.043 |
| 5 | C1-C2-C5-C6 -170°; C5-C6-C7-C8 -177°; C8-C9-C10-C11 -15° | 0.054 |

CC(C)(C)/C=C\[C@@H]1C[C@H]1C1CCC1:

| conformer | shape | relative energy (eV) |
| --- | --- | --- |
| 1 | C1-C2-C5-C6 -177°; C5-C6-C7-C8 -156°; C8-C9-C10-C11 158° | 0.000 |
| 2 | C1-C2-C5-C6 122°; C5-C6-C7-C8 -155°; C8-C9-C10-C11 161° | 0.032 |
| 3 | C1-C2-C5-C6 6°; C5-C6-C7-C8 -150°; C8-C9-C10-C11 -70° | 0.049 |
| 4 | C1-C2-C5-C6 3°; C5-C6-C7-C8 -153°; C8-C9-C10-C11 164° | 0.068 |
| 5 | C1-C2-C5-C6 32°; C5-C6-C7-C8 156°; C8-C9-C10-C11 -69° | 0.085 |